# Computed enthalpies of isomers (gas phase, 298.15 K)

## C8H15O3P (±0.9 kJ/mol)

isomer,ΔH relative to the lowest isomer listed (kJ/mol)
CP(C)[C@@H]1C(=O)OC[C@@H]1CCO,5
CP(C)[C@@H]1C(=O)OC[C@H]1CCO,0

## C18H23N5 (±1.4 kJ/mol)

isomer,ΔH relative to the lowest isomer listed (kJ/mol)
C[C@@H](c1ccccc1)c1ncc([C@H](C)C[C@H](N)NN)cc1C#N,4
C[C@@H](c1ccccc1)c1ncc([C@@H](C)C[C@@H](N)NN)cc1C#N,5
C[C@@H](c1ccccc1)c1ncc([C@H](C)C[C@@H](N)NN)cc1C#N,1
C[C@@H](c1ccccc1)c1ncc([C@@H](C)C[C@H](N)NN)cc1C#N,0

## C14H18N2S (±3 kJ/mol)

isomer,ΔH relative to the lowest isomer listed (kJ/mol)
C[C@@H](c1nnccc1C#CS)C1CCCCC1,235
CC(C)(CS)c1c(NN)ccc2ccccc12,119
c1ccc(C[C@@]23NCS[C@@H]2[C@H]2CC[C@H]2N3)cc1,78
c1cn(CCCc2cc3c(s2)CCCC3)cn1,0
C(#C[C@@H]1CCC[C@@H]2NCC[C@@H]2C1)c1cnsc1,189
C(=N\[C@@H]1CCC[C@@H]2CC[C@@H]2S1)/c1ccncc1,133

## C13H13N3OS2 (±3 kJ/mol)

isomer,ΔH relative to the lowest isomer listed (kJ/mol)
ONCNC#Cc1nc(CSc2ccccc2)cs1,318
Nc1cnc(Sc2ccc3c(n2)CCOC3)c(S)c1,0
OCC[C@@H]1c2ccccc2S[C@H]1/C=N/c1ncsn1,1

## C5H7FO3 (±0.8 kJ/mol)

isomer,ΔH relative to the lowest isomer listed (kJ/mol)
O=C(/C=C(/O)CF)CO,25
O=C(/C=C(\O)CF)CO,0

## C3H8O3SSi (±1.5 kJ/mol)

isomer,ΔH relative to the lowest isomer listed (kJ/mol)
COC(=O)[SiH2]OCS,183
C[S@@](=O)[SiH2]OCC=O,277
C[S@@](=O)[SiH2]CC(=O)O,238
CC(=O)O[SiH2]OCS,0
O=C(OC[SiH3])OCS,276